**Calculated molecules in contact (isolated molecules, best geometry found, against the relaxed molecules far apart, machine-learned potential, ±0.1 kcal/mol)**

| pair | binding energy (kcal/mol) | closest contact |
| --- | --- | --- |
| CC[SiH2]C with fluoromethane, CF | 2.3 | H···F 2.62 Å |
| O=COCCS with dimethyl sulfide, CSC | 2.9 | O···H 2.77 Å |
| C#CCCC#C with c1cnc[nH]1 | 4.6 | C···H 2.46 Å |
| acetylene, C#C with formamide, NC=O | 4.8 | H···O 2.25 Å |
| C=CC(=C)CF with fluoromethane, CF | 2.8 | H···F 2.39 Å |
| NC(=O)CF with uracil, O=c1cc[nH]c(=O)[nH]1 | 10.4 | H···O 1.90 Å |

19
CC[SiH2]C and CF, binding energy 2.3 kcal/mol
C 0.1952 2.0004 -1.7660
C 0.1994 1.5670 -0.2974
Si 1.2093 0.0254 0.0128
C 0.5932 -1.4169 -0.9985
H 1.2071 2.1858 -2.1281
H -0.3795 2.9143 -1.9111
H -0.2453 1.2332 -2.4029
H 0.5945 2.3711 0.3282
H -0.8209 1.3819 0.0453
H 2.6247 0.2971 -0.3361
H 1.1730 -0.3236 1.4529
H 1.1859 -2.3120 -0.8114
H -0.4465 -1.6344 -0.7551
H 0.6531 -1.1970 -2.0646
C -1.5305 -1.4528 2.3838
F -1.9144 -0.7691 1.2410
H -0.8303 -2.2348 2.1015
H -1.0516 -0.7523 3.0623
H -2.4163 -1.8833 2.8432

21
O=COCCS and CSC, binding energy 2.9 kcal/mol
O 2.0157 2.1230 -0.4884
C 1.4572 1.1998 -1.0130
O 0.1303 0.9992 -0.9968
C -0.6150 2.0069 -0.3008
C -2.0659 1.5937 -0.3096
S -2.4212 0.0919 0.6413
H 1.9438 0.3918 -1.5610
H -0.2276 2.1096 0.7122
H -0.4827 2.9604 -0.8134
H -2.6819 2.4100 0.0610
H -2.3820 1.3732 -1.3279
H -2.2748 0.6425 1.8514
C 1.3981 -1.3531 1.4650
S 1.9446 -2.1865 -0.0336
C 0.3295 -2.6320 -0.6916
H 0.7006 -0.5534 1.2218
H 2.2788 -0.9343 1.9456
H 0.9191 -2.0574 2.1428
H 0.4946 -3.1473 -1.6348
H -0.1930 -3.2988 -0.0083
H -0.2681 -1.7390 -0.8619

21
C#CCCC#C and c1cnc[nH]1, binding energy 4.6 kcal/mol
C -2.9883 -2.0477 1.3741
C -2.1414 -1.2060 1.5335
C -1.1290 -0.1661 1.6912
C -1.2942 0.9369 0.6355
C -0.3040 1.9985 0.8042
C 0.5306 2.8555 0.9622
H -3.7260 -2.7992 1.2403
H -0.1363 -0.6083 1.6011
H -1.2005 0.2700 2.6875
H -2.2949 1.3626 0.7059
H -1.1965 0.5007 -0.3590
H 1.2424 3.6309 1.1039
C 1.1376 0.1469 -2.1077
C 1.3732 -1.1001 -2.6164
N 2.0592 -1.8721 -1.7065
C 2.2327 -1.0954 -0.6635
N 1.6981 0.1388 -0.8540
H 0.6483 1.0158 -2.5077
H 1.0937 -1.4857 -3.5804
H 2.7368 -1.3707 0.2466
H 1.6584 0.8947 -0.1909